Conformers (computed, isolated molecules, atoms numbered as in the SMILES, hydrogens last, ±0.4 kJ/mol)

O=C(Nc1cccnc1)N[C@@H]1C[C@H]2CCCC[C@H]2O1:

conformer: shape | ΔE (kJ/mol)
- 1: O1-C2-N3-C4 0°; C2-N3-C4-C5 -9°; O1-C2-N10-C11 152°; C2-N10-C11-C12 -172°; C12 on C13 equatorial; O19 on C18 axial; hydrogen bond N3-H···O19 1.99 Å | 0.0
- 2: O1-C2-N3-C4 0°; C2-N3-C4-C5 5°; O1-C2-N10-C11 -14°; C2-N10-C11-C12 63°; C12 on C13 equatorial; O19 on C18 axial | 13.7
- 3: O1-C2-N3-C4 6°; C2-N3-C4-C5 5°; O1-C2-N10-C11 -147°; C2-N10-C11-C12 48°; C12 on C13 axial; O19 on C18 equatorial; hydrogen bond N3-H···O19 2.00 Å | 14.2
- 4: O1-C2-N3-C4 2°; C2-N3-C4-C5 -13°; O1-C2-N10-C11 12°; C2-N10-C11-C12 -73°; C12 on C13 equatorial; O19 on C18 axial | 14.3

C[Si](C)(C)CC(=O)c1c(Br)ccc(C(F)F)c1S:

- 1: C1-Si2-C5-C6 -177°; Si2-C5-C6-O7 91°; C5-C6-C8-C9 -64°; C12-C13-C14-F15 112°; C13-C17-S18-H33 -148° | 0.0
- 2: C1-Si2-C5-C6 -55°; Si2-C5-C6-O7 88°; C5-C6-C8-C9 -64°; C12-C13-C14-F15 112°; C13-C17-S18-H33 -148° | 0.0
- 3: C1-Si2-C5-C6 53°; Si2-C5-C6-O7 27°; C5-C6-C8-C9 76°; C12-C13-C14-F15 -111°; C13-C17-S18-H33 143° | 7.6

CC(C)c1cc(NC(=O)[C@@H]2CCCCNC2)cc(C(C)(C)C)c1:

- 1: C1-C2-C4-C5 -156°; C5-C6-N7-C8 0°; C6-N7-C8-O9 0°; N7-C8-C10-C11 79°; C17-C18-C19-C20 121°; hydrogen bond N7-H···N15 2.08 Å | 0.0
- 2: C1-C2-C4-C5 -118°; C5-C6-N7-C8 1°; C6-N7-C8-O9 -1°; N7-C8-C10-C11 -116°; C17-C18-C19-C20 118° | 15.1
- 3: C1-C2-C4-C5 -119°; C5-C6-N7-C8 9°; C6-N7-C8-O9 -1°; N7-C8-C10-C11 -9°; C17-C18-C19-C20 -178° | 16.3
- 4: C1-C2-C4-C5 -117°; C5-C6-N7-C8 -176°; C6-N7-C8-O9 -1°; N7-C8-C10-C11 37°; C17-C18-C19-C20 -178° | 18.9
- 5: C1-C2-C4-C5 60°; C5-C6-N7-C8 2°; C6-N7-C8-O9 3°; N7-C8-C10-C11 -165°; C17-C18-C19-C20 118° | 22.4

O[C@@H](Cc1ccco1)Oc1ccccc1:

- 1: H16-O1-C2-C3 -47°; O1-C2-C3-C4 66°; C2-C3-C4-C5 119°; O1-C2-O9-C10 74°; C2-O9-C10-C11 -14° | 0.0
- 2: H16-O1-C2-C3 -53°; O1-C2-C3-C4 55°; C2-C3-C4-C5 76°; O1-C2-O9-C10 71°; C2-O9-C10-C11 172° | 3.6
- 3: H16-O1-C2-C3 -61°; O1-C2-C3-C4 -171°; C2-C3-C4-C5 -113°; O1-C2-O9-C10 77°; C2-O9-C10-C11 -15° | 4.5
- 4: H16-O1-C2-C3 -45°; O1-C2-C3-C4 -55°; C2-C3-C4-C5 -95°; O1-C2-O9-C10 75°; C2-O9-C10-C11 164° | 5.6
- 5: H16-O1-C2-C3 -61°; O1-C2-C3-C4 -168°; C2-C3-C4-C5 -69°; O1-C2-O9-C10 75°; C2-O9-C10-C11 -10° | 6.5

CCN1CCC(F)CC1:

- 1: C1-C2-N3-C4 69°; C2 on N3 equatorial; F7 on C6 axial | 0.0
- 2: C1-C2-N3-C4 -63°; C2 on N3 equatorial; F7 on C6 axial | 4.3
- 3: C1-C2-N3-C4 64° | 25.9
- 4: C1-C2-N3-C4 -63° | 29.4

O=C(OCc1ccc(F)cc1)OCC1CC1:

- 1: O1-C2-O3-C4 4°; C2-O3-C4-C5 82°; O3-C4-C5-C6 79°; O1-C2-O12-C13 -2°; C2-O12-C13-C14 -77° | 0.0
- 2: O1-C2-O3-C4 4°; C2-O3-C4-C5 83°; O3-C4-C5-C6 80°; O1-C2-O12-C13 4°; C2-O12-C13-C14 94° | 0.3
- 3: O1-C2-O3-C4 5°; C2-O3-C4-C5 83°; O3-C4-C5-C6 -96°; O1-C2-O12-C13 1°; C2-O12-C13-C14 78° | 0.5
- 4: O1-C2-O3-C4 5°; C2-O3-C4-C5 83°; O3-C4-C5-C6 80°; O1-C2-O12-C13 1°; C2-O12-C13-C14 -178° | 1.4
- 5: O1-C2-O3-C4 4°; C2-O3-C4-C5 82°; O3-C4-C5-C6 77°; O1-C2-O12-C13 1°; C2-O12-C13-C14 -179° | 1.6